# Computed reaction enthalpies from bond strengths (isolated molecules, 298.15 K, bond dissociation enthalpies in kJ/mol, ±2 kJ/mol)

O=[N+]([O-])c1ccc(Cc2ccccc2)o1 + S → O=[N+]([O-])c1ccc(S)o1 + Cc1ccccc1: ΔH 35.6 kJ/mol
  broken: C-C in O=[N+]([O-])c1ccc(Cc2ccccc2)o1 427.6, S-H in S 380.5
  formed: C-S in O=[N+]([O-])c1ccc(S)o1 397.8, C-H in Cc1ccccc1 374.7

O=[N+]([O-])c1ccc(S)o1 + [H][H] → O=[N+]([O-])c1ccco1 + S: ΔH -52.9 kJ/mol
  broken: C-S in O=[N+]([O-])c1ccc(S)o1 397.8, H-H in [H][H] 435.4
  formed: C-H in O=[N+]([O-])c1ccco1 505.6, S-H in S 380.5